Enthalpies of isomers, computed (isolated molecules, 298.15 K, ±0.4 kcal/mol):

C6H12N2O:

isomer	relative enthalpy (kcal/mol)
C=C[C@H](CN(C)C)N=O	66.6
NC[C@H](N=O)C1CCC1	58.8
CN(CC1CCC1)N=O	54.3
NCN(C=O)CC1CC1	5.4
C=CCN(C=O)CCN	2.7
C=CCCN(C=O)CN	0.0

C14H17ClF4N2O2S:

isomer	relative enthalpy (kcal/mol)
C#C[C@]12C[C@](Cl)(CN)CSC[C@H]1[C@@](F)(C(N)=O)C[C@H]2OC(F)(F)F	4.2
C#C[C@]12C[C@](Cl)(CN)CSC[C@H]1[C@@](F)(C(N)=O)C[C@@H]2OC(F)(F)F	3.0
C#C[C@]12C[C@](Cl)(CN)CSC[C@H]1[C@](F)(C(N)=O)C[C@@H]2OC(F)(F)F	1.6
C#C[C@]12C[C@](Cl)(CN)CSC[C@@H]1[C@@](F)(C(N)=O)C[C@H]2OC(F)(F)F	0.0